# Bond lengths and angles (calculated, isolated molecules, atoms numbered as in the SMILES, hydrogens last)

## C[S@](=O)[C@@H](Cl)CC1CCC1

| bond | length (Å) |
| --- | --- |
| C1-S2 | 1.795 |
| S2=O3 | 1.482 |
| S2-C4 | 1.835 |
| C4-Cl5 | 1.781 |
| C4-C6 | 1.512 |
| C6-C7 | 1.515 |
| C7-C8 | 1.547 |
| C8-C9 | 1.544 |
| C9-C10 | 1.544 |
| C10-C7 | 1.544 |

| angle | value (degrees) |
| --- | --- |
| C1-S2-O3 | 106.4 |
| C1-S2-C4 | 98.5 |
| O3-S2-C4 | 104.8 |
| S2-C4-Cl5 | 108.1 |
| S2-C4-C6 | 114.1 |
| Cl5-C4-C6 | 113.6 |
| C4-C6-C7 | 113.2 |
| C6-C7-C8 | 120.6 |
| C6-C7-C10 | 118.0 |
| C8-C7-C10 | 87.8 |
| C7-C8-C9 | 88.0 |
| C8-C9-C10 | 88.0 |
| C9-C10-C7 | 88.1 |

## C[S@](=O)[C@H](Cl)CO

| bond | length (Å) |
| --- | --- |
| C1-S2 | 1.791 |
| S2=O3 | 1.490 |
| S2-C4 | 1.825 |
| C4-Cl5 | 1.773 |
| C4-C6 | 1.525 |
| C6-O7 | 1.402 |

| angle | value (degrees) |
| --- | --- |
| C1-S2-O3 | 106.6 |
| C1-S2-C4 | 96.9 |
| O3-S2-C4 | 105.2 |
| S2-C4-Cl5 | 107.3 |
| S2-C4-C6 | 108.6 |
| Cl5-C4-C6 | 111.6 |
| C4-C6-O7 | 110.7 |

## C[S@](=O)[C@@H](Cl)COc1ccccc1

| bond | length (Å) |
| --- | --- |
| C1-S2 | 1.797 |
| S2=O3 | 1.484 |
| S2-C4 | 1.830 |
| C4-Cl5 | 1.772 |
| C4-C6 | 1.520 |
| C6-O7 | 1.410 |
| O7-C8 | 1.371 |
| C8:C9 | 1.392 |
| C9:C10 | 1.396 |
| C10:C11 | 1.386 |
| C11:C12 | 1.394 |
| C12:C13 | 1.385 |
| C13:C8 | 1.395 |

| angle | value (degrees) |
| --- | --- |
| C1-S2-O3 | 106.6 |
| C1-S2-C4 | 98.2 |
| O3-S2-C4 | 104.3 |
| S2-C4-Cl5 | 109.3 |
| S2-C4-C6 | 113.0 |
| Cl5-C4-C6 | 112.8 |
| C4-C6-O7 | 111.4 |
| C6-O7-C8 | 117.5 |
| O7-C8-C9 | 124.6 |
| O7-C8-C13 | 114.9 |
| C9-C8-C13 | 120.5 |
| C8-C9-C10 | 118.9 |
| C9-C10-C11 | 121.1 |
| C10-C11-C12 | 119.3 |

## C[S@](=O)[C@@H](Cl)Cc1ccc(N)cc1

| bond | length (Å) |
| --- | --- |
| C1-S2 | 1.796 |
| S2=O3 | 1.483 |
| S2-C4 | 1.834 |
| C4-Cl5 | 1.778 |
| C4-C6 | 1.519 |
| C6-C7 | 1.503 |
| C7:C8 | 1.394 |
| C8:C9 | 1.387 |
| C9:C10 | 1.396 |
| C10-N11 | 1.397 |
| C10:C12 | 1.395 |
| C12:C13 | 1.389 |
| C13:C7 | 1.393 |

| angle | value (degrees) |
| --- | --- |
| C1-S2-O3 | 106.5 |
| C1-S2-C4 | 98.5 |
| O3-S2-C4 | 104.6 |
| S2-C4-Cl5 | 108.6 |
| S2-C4-C6 | 113.8 |
| Cl5-C4-C6 | 113.0 |
| C4-C6-C7 | 112.0 |
| C6-C7-C8 | 120.4 |
| C6-C7-C13 | 121.5 |
| C8-C7-C13 | 118.1 |
| C7-C8-C9 | 121.2 |
| C8-C9-C10 | 120.4 |
| C9-C10-N11 | 120.6 |
| C9-C10-C12 | 118.6 |

## C[S@](=O)[C@H](Cl)Cc1ccc([N+](=O)[O-])cc1

| bond | length (Å) |
| --- | --- |
| C1-S2 | 1.794 |
| S2=O3 | 1.484 |
| S2-C4 | 1.832 |
| C4-Cl5 | 1.777 |
| C4-C6 | 1.524 |
| C6-C7 | 1.505 |
| C7:C8 | 1.397 |
| C8:C9 | 1.388 |
| C9:C10 | 1.385 |
| C10-N11 | 1.469 |
| N11=O12 | 1.222 |
| N11-O13 | 1.222 |
| C10:C14 | 1.386 |
| C14:C15 | 1.387 |
| C15:C7 | 1.396 |

| angle | value (degrees) |
| --- | --- |
| C1-S2-O3 | 106.4 |
| C1-S2-C4 | 96.2 |
| O3-S2-C4 | 104.5 |
| S2-C4-Cl5 | 108.1 |
| S2-C4-C6 | 110.1 |
| Cl5-C4-C6 | 112.9 |
| C4-C6-C7 | 114.7 |
| C6-C7-C8 | 120.2 |
| C6-C7-C15 | 120.5 |
| C8-C7-C15 | 119.3 |
| C7-C8-C9 | 120.7 |
| C8-C9-C10 | 118.5 |
| C9-C10-N11 | 118.9 |
| C9-C10-C14 | 122.4 |